Computed bonds broken and formed (gas phase, 298.15 K, bond dissociation enthalpies in kJ/mol, ±1.8 kJ/mol):

C=CCC1C=N1 + OO -> C=CCO + OC1C=N1
Broken: C-C in C=CCC1C=N1 331.7, O-O in OO 209.5
Formed: C-O in C=CCO 331.2, C-O in OC1C=N1 431.5
ΔH = 541.2 - 762.7 = -221.5 kJ/mol

Brc1cnns1 + [H][H] -> c1csnn1 + Br
Broken: C-Br in Brc1cnns1 345.9, H-H in [H][H] 435.4
Formed: C-H in c1csnn1 497.8, Br-H in Br 364.7
ΔH = 781.3 - 862.5 = -81.2 kJ/mol

C=CCC + CCl -> C=C(C)CC + Cl
Broken: C-H in C=CCC 450.0, C-Cl in CCl 349.7
Formed: C-C in C=C(C)CC 414.6, H-Cl in Cl 431.1
ΔH = 799.7 - 845.7 = -46.0 kJ/mol